**Computed proton affinities (isolated molecules, 298.15 K, machine-learned potential, ±0.6 kcal/mol)**

COC(=O)COC(=O)C(N)NC(C)=O

| ion formed | atom | proton affinity (kcal/mol) |
| --- | --- | --- |
| COC(=O)COC(=O)C([NH3+])NC(C)=O | N | 229.4 |
| COC(=O)COC(=O)C(N)NC(C)=[OH+] | O | 227.1 |
| COC(=[OH+])COC(=O)C(N)NC(C)=O | O | 219.9 |

NCc1ncnc(B(O)OCCCc2coc(Br)c2)n1

| ion formed | atom | proton affinity (kcal/mol) |
| --- | --- | --- |
| NCc1ncnc(B(O)OCCCc2coc(Br)c2)[nH+]1 | N | 232.5 |
| [NH3+]Cc1ncnc(B(O)OCCCc2coc(Br)c2)n1 | N | 226.4 |
| NCc1nc(B(O)OCCCc2coc(Br)c2)nc[nH+]1 | N | 216.3 |
| NCc1nc[nH+]c(B(O)OCCCc2coc(Br)c2)n1 | N | 215.1 |
| NCc1ncnc(B(O)[OH+]CCCc2coc(Br)c2)n1 | O | 200.3 |

FC(F)(F)c1ccccn1

| ion formed | atom | proton affinity (kcal/mol) |
| --- | --- | --- |
| FC(F)(F)c1cccc[nH+]1 | N | 211.8 |